Computed positions (Å), a relaxed molecule. Atoms in the order of the SMILES, hydrogens last

{"atoms": ["C", "C", "C", "C", "N", "C", "C", "C", "O", "H", "H", "H", "H", "H", "H", "H"],
 "positions": [[-2.434, -2.43, -0.37], [-1.701, -1.494, -0.547], [-0.795, -0.357, -0.724], [-0.134, -0.416, -2.037], [0.433, -0.445, -3.044], [0.26, -0.292, 0.398], [1.098, 0.945, 0.273], [1.471, 1.728, 1.447], [0.413, 2.162, 0.585], [-3.09, -3.253, -0.227], [-1.374, 0.569, -0.694], [-0.268, -0.281, 1.351], [0.884, -1.185, 0.358], [1.726, 1.012, -0.61], [1.152, 1.394, 2.426], [2.361, 2.342, 1.416]]}

Bonds of each atom but hydrogen, with their lengths:
C1: C2 1.202, H10 1.062
C2: C1 1.202, C3 1.465
C3: C2 1.465, C4 1.471, C6 1.541, H11 1.093
C4: C3 1.471, N5 1.156
N5: C4 1.156
C6: C3 1.541, C7 1.499, H12 1.090, H13 1.090
C7: C6 1.499, C8 1.460, O9 1.431, H14 1.086
C8: C7 1.460, O9 1.432, H15 1.082, H16 1.082
O9: C7 1.431, C8 1.432

Triple bonds: C1#C2, C4#N5

C3 [C@H]: H11, C4, C6 anticlockwise seen from C2

SMILES: C#C[C@H](C#N)C[C@@H]1CO1